Bond dissociation enthalpies of CC(C)C1CC1C, computed (isolated molecules, 298.15 K, from a machine-learned potential, ±1.8 kJ/mol)

{"bond": "C-C", "radicals_formed": "[CH3] + C[CH]C1CC1C", "bond_dissociation_enthalpy_kj_per_mol": 362.6}
{"bond": "C-H", "radicals_formed": "C[C](C)C1CC1C + [H]", "bond_dissociation_enthalpy_kj_per_mol": 400.7}
{"bond": "C-C", "radicals_formed": "C[CH]C + CC1[CH]C1", "bond_dissociation_enthalpy_kj_per_mol": 407.0}
{"bond": "C-H", "radicals_formed": "[CH2]C1CC1C(C)C + [H]", "bond_dissociation_enthalpy_kj_per_mol": 411.1}
{"bond": "C-C", "radicals_formed": "CC(C)C1[CH]C1 + [CH3]", "bond_dissociation_enthalpy_kj_per_mol": 412.7}
{"bond": "C-H", "radicals_formed": "[CH2]C(C)C1CC1C + [H]", "bond_dissociation_enthalpy_kj_per_mol": 425.7}
{"bond": "C-H", "radicals_formed": "C[C]1CC1C(C)C + [H]", "bond_dissociation_enthalpy_kj_per_mol": 443.2}
{"bond": "C-H", "radicals_formed": "CC(C)[C]1CC1C + [H]", "bond_dissociation_enthalpy_kj_per_mol": 445.7}
{"bond": "C-H", "radicals_formed": "CC(C)C1[CH]C1C + [H]", "bond_dissociation_enthalpy_kj_per_mol": 455.7}